# Reaction enthalpies from bond strengths (computed, isolated molecules, 298.15 K, bond dissociation enthalpies in kJ/mol, ±2 kJ/mol)

CNC(=O)CS + N (ammonia) -> CN (methylamine) + NC(=O)CS
Broken: C-N in CNC(=O)CS 404, N-H in N (ammonia) 449
Formed: C-N in CN (methylamine) 352, N-H in NC(=O)CS 475
ΔH = 853 - 827 = 26 kJ/mol

C=CCC(C)COC + ClCl (chlorine) -> Cl (hydrogen chloride) + C=CCC(C)(Cl)COC
Broken: H-C in C=CCC(C)COC 411, Cl-Cl in ClCl (chlorine) 242
Formed: H-Cl in Cl (hydrogen chloride) 431, C-Cl in C=CCC(C)(Cl)COC 362
ΔH = 653 - 793 = -140 kJ/mol

O=C1CC(CO)CN1O + CCl (chloromethane) -> C (methane) + O=C1CC(C(O)Cl)CN1O
Broken: H-C in O=C1CC(CO)CN1O 398, C-Cl in CCl (chloromethane) 350
Formed: H-C in C (methane) 438, C-Cl in O=C1CC(C(O)Cl)CN1O 349
ΔH = 748 - 787 = -39 kJ/mol